Bond strengths, computed (gas phase, 298.15 K, some bonds left out, ±0.6 kcal/mol)

**CNc1c[nH]cn1**

bond  radicals formed         bond dissociation enthalpy (kcal/mol)
C-H   CNc1c[nH][c]n1 + [H]    117.0
C-H   CNc1[c][nH]cn1 + [H]    111.0
C-N   C[NH] + [c]1c[nH]cn1    105.4
C-H   [CH2]Nc1c[nH]cn1 + [H]  91.6
N-H   C[N]c1c[nH]cn1 + [H]    85.0
N-H   CNC1=C[N]C=N1 + [H]     80.8
C-N   [CH3] + [NH]c1c[nH]cn1  68.6

**CNc1cc(Br)c(SC)c(Cl)c1C(C)(CCl)CC(CO)C(=O)O**

bond  radicals formed                                        bond dissociation enthalpy (kcal/mol)
C-H   CNc1[c]c(Br)c(SC)c(Cl)c1C(C)(CCl)CC(CO)C(=O)O + [H]    112.0
C-O   CNc1cc(Br)c(SC)c(Cl)c1C(C)(CCl)CC([C]=O)CO + [OH]      109.7
O-H   CNc1cc(Br)c(SC)c(Cl)c1C(C)(CCl)CC(CO)C([O])=O + [H]    109.4
O-H   CNc1cc(Br)c(SC)c(Cl)c1C(C)(CCl)CC(C[O])C(=O)O + [H]    105.3
C-H   [CH2]C(CCl)(CC(CO)C(=O)O)c1c(NC)cc(Br)c(SC)c1Cl + [H]  98.3
C-H   CNc1cc(Br)c(SC)c(Cl)c1C(C)([CH]C(CO)C(=O)O)CCl + [H]   96.2
C-H   CNc1cc(Br)c(SC)c(Cl)c1C(C)(CCl)CC([CH]O)C(=O)O + [H]   96.1
C-H   [CH2]Sc1c(Br)cc(NC)c(C(C)(CCl)CC(CO)C(=O)O)c1Cl + [H]  95.6
C-O   [CH2]C(CC(C)(CCl)c1c(NC)cc(Br)c(SC)c1Cl)C(=O)O + [OH]  94.7
C-H   [CH2]Nc1cc(Br)c(SC)c(Cl)c1C(C)(CCl)CC(CO)C(=O)O + [H]  91.9
C-N   C[NH] + CSc1c(Br)c[c]c(C(C)(CCl)CC(CO)C(=O)O)c1Cl      90.0
C-C   CNc1cc(Br)c(SC)c(Cl)c1C(C)(CCl)C[CH]CO + O=[C]O        89.9
C-H   CNc1cc(Br)c(SC)c(Cl)c1C(C)(CCl)C[C](CO)C(=O)O + [H]    89.9
N-H   C[N]c1cc(Br)c(SC)c(Cl)c1C(C)(CCl)CC(CO)C(=O)O + [H]    89.6
C-S   CNc1cc(Br)[c]c(Cl)c1C(C)(CCl)CC(CO)C(=O)O + C[S]       85.3
C-C   CNc1[c]c(Cl)c(SC)c(Br)c1 + C[C](CCl)CC(CO)C(=O)O       83.9
C-Br  CNc1c[c]c(SC)c(Cl)c1C(C)(CCl)CC(CO)C(=O)O + [Br]       80.4
C-Cl  [CH2]C(C)(CC(CO)C(=O)O)c1c(NC)cc(Br)c(SC)c1Cl + [Cl]   80.0
C-Cl  CNc1cc(Br)c(SC)[c]c1C(C)(CCl)CC(CO)C(=O)O + [Cl]       79.7
C-C   [CH2]C(C)(CCl)c1c(NC)cc(Br)c(SC)c1Cl + O=C(O)[CH]CO    78.6
C-C   CNc1cc(Br)c(SC)c(Cl)c1C(C)(CCl)C[CH]C(=O)O + [CH2]O    76.8
C-N   [CH3] + CSc1c(Br)cc([NH])c(C(C)(CCl)CC(CO)C(=O)O)c1Cl  71.8
C-C   CNc1cc(Br)c(SC)c(Cl)c1[C](CCl)CC(CO)C(=O)O + [CH3]     64.8
C-C   CNc1cc(Br)c(SC)c(Cl)c1[C](C)CCl + [CH2]C(CO)C(=O)O     64.0
C-S   CNc1cc(Br)c([S])c(Cl)c1C(C)(CCl)CC(CO)C(=O)O + [CH3]   63.8
C-C   CNc1cc(Br)c(SC)c(Cl)c1[C](C)CC(CO)C(=O)O + [CH2]Cl     61.9